Calculated bonds broken and formed (gas phase, 298.15 K, bond dissociation enthalpies in kJ/mol, from a machine-learned potential, ±2 kJ/mol)

CC(CS)N[N+](=O)[O-] + chlorine, ClCl -> SCCl + CC(Cl)N[N+](=O)[O-]: ΔH -79 kJ/mol
  broken: C-C in CC(CS)N[N+](=O)[O-] 329, Cl-Cl in chlorine, ClCl 242
  formed: C-Cl in SCCl 318, C-Cl in CC(Cl)N[N+](=O)[O-] 332

O=C(C=CCS)CBr + hydrogen sulfide, S -> O=C(C=CCS)CS + hydrogen bromide, Br: ΔH -9 kJ/mol
  broken: C-Br in O=C(C=CCS)CBr 263, S-H in hydrogen sulfide, S 380
  formed: C-S in O=C(C=CCS)CS 287, Br-H in hydrogen bromide, Br 365